Calculated isomers (isolated molecules, 298.15 K, machine-learned potential, ±0.2 kcal/mol)

**C5H10FNO**

isomer: relative enthalpy (kcal/mol)
O[C@@H]1CCC[C@H](F)N1: 0.0
O[C@@H]1CCC[C@@H](F)N1: 1.0

**C15H21N3O2**

C=Cc1cnc(CCO)c(/N=C(/OC)[C@@H]2CCNC2)c1: 0.0
C=Cc1cnc(CCO)c(/N=C(\OC)[C@@H]2CCNC2)c1: 5.4

**C11H12O3S**

C[S@@](=O)COC(=O)/C=C/c1ccccc1: 0.0
C[S@@](=O)COC(=O)/C=C\c1ccccc1: 3.9